Calculated positions (Å) and forces (kJ/mol/Å, ±0.9), distorted molecules. Atoms in the order of the SMILES, hydrogens last

**CC#C/C=C\C=C/OC(C)=O**

Energy above the relaxed shape: 817.1 kJ/mol

atom x y z Fx Fy Fz
C1 2.888 -2.305 3.360 86.3 -405.9 58.7
C2 1.588 -1.854 2.937 419.4 -140.7 46.3
C3 0.674 -1.240 2.546 -329.0 342.3 -186.1
C4 -0.295 -0.295 2.109 -286.4 -206.2 -21.8
C5 -0.642 -0.053 0.701 -1150.2 19.0 1662.6
C6 0.148 0.179 -0.132 1665.1 -108.3 -1356.9
C7 0.274 0.476 -1.419 -568.4 233.2 -273.6
O8 -1.133 0.989 -1.856 177.7 -56.6 -23.8
C9 -1.179 1.455 -3.211 -1355.6 287.5 1455.9
C10 -2.435 2.248 -3.367 18.4 -78.2 423.1
O11 -0.329 1.325 -3.808 1551.4 -237.2 -1310.2
H12 3.816 -1.511 3.290 -256.1 -186.0 107.8
H13 2.438 -3.037 4.330 246.0 247.2 -150.2
H14 3.285 -3.261 2.728 -97.2 230.1 88.9
H15 -1.150 -0.198 2.916 154.2 21.4 -182.8
H16 -1.526 0.605 0.794 -17.9 -72.6 -85.5
H17 1.197 -0.376 -0.182 -112.3 62.6 182.0
H18 0.932 0.381 -2.303 -6.7 5.1 135.6
H19 -3.132 1.496 -3.039 -108.7 -8.0 -76.5
H20 -2.591 3.055 -2.553 81.9 -97.1 -172.5
H21 -2.330 2.475 -4.340 -111.7 148.5 -320.9

**O=C(CS)OC(=O)CCc1ccccc1**

Energy above the relaxed shape: 186.7 kJ/mol

atom x y z Fx Fy Fz
O1 -0.906 -1.899 3.810 -33.5 62.1 28.6
C2 -0.672 -1.520 2.719 139.6 -9.8 -131.1
C3 -0.572 -2.430 1.479 -562.5 -24.7 407.8
S4 -2.008 -2.008 0.440 29.0 4.5 -28.6
O5 -0.404 -0.103 2.421 -281.5 -195.6 180.3
C6 0.749 0.164 1.913 74.8 311.1 -142.2
O7 1.630 -0.610 1.737 130.8 -93.4 -11.1
C8 0.728 1.678 1.500 655.6 -182.7 4.1
C9 1.427 1.849 0.085 -214.0 -81.1 56.3
C10 0.608 1.081 -0.984 198.5 -24.3 68.8
C11 -0.601 1.548 -1.412 -156.7 173.5 14.8
C12 -1.369 0.900 -2.377 -303.5 465.0 143.5
C13 -0.944 -0.259 -2.775 -125.8 -501.2 -516.0
C14 0.240 -0.819 -2.483 400.8 144.6 372.3
C15 1.106 -0.134 -1.511 -204.3 -26.0 -105.5
H16 -0.791 -3.410 1.957 52.9 36.1 -87.9
H17 0.267 -2.313 1.001 436.6 23.7 -242.3
H18 -1.379 -0.982 -0.163 -22.3 -9.7 0.0
H19 1.430 2.229 2.227 -133.0 -68.6 -72.8
H20 -0.211 1.967 1.548 -410.0 173.4 15.6
H21 1.538 2.925 -0.091 0.2 -37.0 -29.9
H22 2.365 1.346 0.158 84.3 3.5 6.0
H23 -1.011 2.469 -0.965 38.5 -35.4 -29.2
H24 -2.375 1.361 -2.761 205.6 -94.4 88.2
H25 -1.508 -0.826 -3.592 41.2 83.4 122.3
H26 0.653 -1.718 -2.832 -18.5 -108.7 -77.0
H27 2.035 -0.562 -1.130 -22.7 12.1 -34.8

**COC[SiH2]OCc1cccs1**

Energy above the relaxed shape: 320.7 kJ/mol

atom x y z Fx Fy Fz
C1 -0.566 1.721 1.781 -716.8 -168.0 -316.5
O2 0.021 1.824 0.524 -40.1 -24.8 -86.5
C3 -0.928 1.586 -0.581 -192.2 -9.7 304.6
Si4 0.007 1.468 -2.153 -276.1 -1.3 -162.7
O5 0.772 0.066 -2.359 68.3 -92.6 -53.5
C6 1.576 -0.561 -1.359 -664.3 708.0 544.5
C7 0.717 -1.358 -0.363 133.5 159.1 -959.4
C8 0.997 -1.332 0.839 -210.0 -120.3 1009.2
C9 0.032 -2.265 1.492 76.3 -164.6 3.6
C10 -0.643 -3.092 0.623 98.4 230.5 -28.6
S11 -0.391 -2.496 -0.966 2.6 -38.9 -41.3
H12 -1.155 0.688 1.936 158.3 146.0 -39.9
H13 -1.536 2.405 1.871 212.0 -57.5 -4.4
H14 0.082 1.841 2.505 318.2 84.5 335.4
H15 -1.721 2.458 -0.563 138.0 -137.2 -25.6
H16 -1.569 0.623 -0.279 127.3 165.6 -84.3
H17 -1.167 1.621 -3.212 119.6 -48.8 80.0
H18 0.727 2.670 -2.347 110.9 78.0 4.7
H19 2.296 -1.047 -1.698 590.6 -409.5 -338.0
H20 1.970 0.355 -0.667 -25.5 -214.7 -139.5
H21 1.414 -0.642 1.587 60.2 -11.4 -132.0
H22 0.031 -2.503 2.536 0.0 24.0 50.8
H23 -1.319 -3.881 0.685 -89.2 -96.4 79.2

**CC[C@@H](C)c1ccco1**

Energy above the relaxed shape: 648.5 kJ/mol

atom x y z Fx Fy Fz
C1 1.499 -1.745 0.490 -208.1 -256.2 -128.8
C2 0.045 -1.651 -0.112 7.8 -374.4 202.0
C3 -0.294 -0.372 -0.878 -245.3 -624.9 -223.3
C4 -1.844 -0.531 -1.344 1329.5 145.2 -1702.5
C5 -0.259 0.744 -0.163 299.6 954.1 728.1
C6 0.639 1.863 -0.107 167.3 -379.3 -502.1
C7 0.482 2.634 0.994 542.7 702.6 -120.9
C8 -0.322 2.136 1.795 -979.6 -328.5 513.3
O9 -0.986 0.998 1.261 179.6 -75.6 -239.9
H10 2.076 -1.930 -0.364 158.2 70.8 -107.9
H11 1.785 -1.002 1.130 75.6 217.8 109.7
H12 1.689 -2.694 1.017 -74.6 19.1 14.8
H13 -0.667 -1.871 0.793 79.7 69.2 -179.8
H14 -0.001 -2.689 -0.790 -31.1 283.3 128.2
H15 0.403 -0.418 -1.729 -44.2 82.1 9.3
H16 -2.359 -0.538 -0.661 -959.9 -93.6 1185.7
H17 -1.906 0.510 -2.011 -63.3 -270.7 157.8
H18 -1.568 -1.423 -2.182 -219.7 190.2 241.3
H19 1.582 1.964 -0.855 -259.6 -15.3 154.5
H20 0.905 3.689 1.230 -35.1 -208.7 -76.1
H21 -1.132 2.599 2.589 280.6 -107.0 -163.2